**Calculated conformers (gas phase, atoms numbered as in the SMILES, hydrogens last, from a machine-learned potential, ±0.4 kJ/mol)**

CC/C=C\C1CC1:

conformer: shape, relative energy (kJ/mol)
- 1: C1-C2-C3-C4 -115°; C3-C4-C5-C6 144°, 0.00
- 2: C1-C2-C3-C4 116°; C3-C4-C5-C6 147°, 0.62
- 3: C1-C2-C3-C4 4°; C3-C4-C5-C6 -146°, 5.61
- 4: C1-C2-C3-C4 -112°; C3-C4-C5-C6 33°, 6.78

19
CC/C=C\C1CC1 conformer 1, 0.00 kJ/mol
C 0.5001 -0.6078 2.4649
C -0.1954 -1.2188 1.2498
C 0.7203 -1.2966 0.0685
C 0.5628 -0.6325 -1.0806
C -0.5762 0.2784 -1.3813
C -0.3331 1.5081 -2.2071
C -0.6346 1.6425 -0.7411
H 1.4018 -1.1650 2.7191
H 0.7920 0.4216 2.2605
H -0.1541 -0.6107 3.3356
H -1.0789 -0.6336 0.9963
H -0.5390 -2.2248 1.5024
H 1.5925 -1.9329 0.1792
H 1.3050 -0.7639 -1.8605
H -1.5343 -0.2029 -1.5316
H 0.6830 1.6912 -2.5248
H -1.0928 1.8103 -2.9110
H 0.1810 1.9070 -0.0846
H -1.6000 2.0304 -0.4538

19
CC/C=C\C1CC1 conformer 2, 0.62 kJ/mol
C 0.6520 2.1930 1.6881
C 1.0037 0.8666 1.0164
C 0.0067 -0.2008 1.3413
C -0.7879 -0.8157 0.4602
C -0.8028 -0.5423 -1.0036
C -1.0947 -1.6676 -1.9535
C 0.2912 -1.0921 -1.8840
H 0.5788 2.0742 2.7691
H 1.4078 2.9498 1.4828
H -0.3080 2.5621 1.3292
H 1.9929 0.5478 1.3550
H 1.0651 0.9997 -0.0632
H -0.0811 -0.4717 2.3887
H -1.4859 -1.5612 0.8252
H -1.1857 0.4277 -1.2945
H -1.6887 -1.4595 -2.8297
H -1.2498 -2.6435 -1.5172
H 1.0560 -1.6806 -1.4004
H 0.6307 -0.4857 -2.7099

19
CC/C=C\C1CC1 conformer 3, 5.61 kJ/mol
C 1.3566 0.8556 -1.6338
C 0.3247 -0.0906 -2.2284
C -0.6250 -0.8023 -1.3066
C -0.8182 -0.7341 0.0166
C -0.1614 0.0820 1.0551
C 0.0168 -0.5367 2.4218
C -1.0078 0.5359 2.2214
H 0.8862 1.7051 -1.1415
H 1.9922 0.3474 -0.9102
H 1.9975 1.2457 -2.4234
H 0.8451 -0.8584 -2.8081
H -0.2766 0.4550 -2.9618
H -1.2711 -1.5009 -1.8287
H -1.5928 -1.3853 0.4144
H 0.6122 0.7642 0.7496
H -0.3327 -1.5506 2.5487
H 0.9130 -0.2902 2.9698
H -2.0475 0.2442 2.2128
H -0.8110 1.5140 2.6325

19
CC/C=C\C1CC1 conformer 4, 6.78 kJ/mol
C 0.5890 1.8832 -1.5339
C 0.3960 0.3718 -1.4136
C -1.0079 0.0317 -1.0103
C -1.4676 -0.4956 0.1314
C -0.7496 -0.9391 1.3516
C 0.5129 -0.2832 1.8568
C 0.5678 -1.6765 1.3090
H -0.1378 2.3108 -2.2243
H 0.4490 2.3654 -0.5669
H 1.5863 2.1260 -1.8988
H 1.1262 -0.0361 -0.7197
H 0.6003 -0.0881 -2.3835
H -1.7573 0.2844 -1.7540
H -2.5422 -0.6268 0.1912
H -1.4169 -1.2726 2.1333
H 0.9244 0.5193 1.2653
H 0.6107 -0.1557 2.9240
H 1.0115 -1.8291 0.3376
H 0.7053 -2.4900 2.0047

COC[C@@H](N)CC#N:

- 1: C1-O2-C3-C4 176°; O2-C3-C4-N5 -65°; C3-C4-N5-H15 60°; C3-C4-C6-C7 -180°, 0.00
- 2: C1-O2-C3-C4 179°; O2-C3-C4-N5 179°; C3-C4-N5-H15 -60°; C3-C4-C6-C7 -64°, 0.41
- 3: C1-O2-C3-C4 178°; O2-C3-C4-N5 -179°; C3-C4-N5-H15 69°; C3-C4-C6-C7 -64°, 0.64
- 4: C1-O2-C3-C4 -179°; O2-C3-C4-N5 63°; C3-C4-N5-H15 -51°; C3-C4-C6-C7 65°, 1.80
- 5: C1-O2-C3-C4 -176°; O2-C3-C4-N5 -180°; C3-C4-N5-H15 69°; C3-C4-C6-C7 -179°, 2.66

18
COC[C@@H](N)CC#N conformer 1, 0.00 kJ/mol
C 2.2246 -1.4048 -0.7367
O 0.9509 -0.9648 -0.3221
C 0.8026 0.4297 -0.4768
C -0.6207 0.7929 -0.1083
N -1.5245 0.1702 -1.0566
C -0.8804 0.4161 1.3639
C -2.2478 0.7473 1.7539
N -3.3416 1.0215 2.0100
H 3.0151 -0.9233 -0.1539
H 2.2643 -2.4781 -0.5775
H 2.3870 -1.1897 -1.7963
H 0.9868 0.7187 -1.5160
H 1.5151 0.9591 0.1678
H -0.7229 1.8751 -0.2088
H -1.4076 -0.8348 -1.0328
H -2.4883 0.3769 -0.8295
H -0.1903 0.9414 2.0254
H -0.7222 -0.6535 1.4944

18
COC[C@@H](N)CC#N conformer 2, 0.41 kJ/mol
C -0.0211 2.5108 0.9485
O 0.1536 1.5253 -0.0457
C 0.4674 0.2713 0.5117
C 0.6068 -0.7434 -0.6114
N 0.9618 -2.0745 -0.1450
C -0.6771 -0.8260 -1.4402
C -1.7894 -1.3214 -0.6285
N -2.6284 -1.7182 0.0614
H -0.2627 3.4412 0.4440
H 0.8933 2.6442 1.5336
H -0.8370 2.2431 1.6255
H 1.4092 0.3247 1.0724
H -0.3207 -0.0497 1.2065
H 1.3928 -0.3996 -1.2851
H 1.8475 -2.0601 0.3424
H 0.2658 -2.4204 0.5058
H -0.5265 -1.5072 -2.2752
H -0.9355 0.1597 -1.8209

18
COC[C@@H](N)CC#N conformer 3, 0.64 kJ/mol
C -0.4335 -0.2866 2.6529
O -0.0310 0.3905 1.4828
C 0.4289 -0.5065 0.4997
C 0.7935 0.2792 -0.7452
N 1.2384 -0.6675 -1.7518
C -0.3702 1.1899 -1.1808
C -1.5371 0.3936 -1.5568
N -2.4188 -0.2938 -1.8525
H -0.7790 0.4624 3.3589
H 0.4003 -0.8407 3.0928
H -1.2473 -0.9849 2.4389
H 1.3097 -1.0545 0.8467
H -0.3531 -1.2391 0.2569
H 1.6307 0.9339 -0.5016
H 0.4620 -1.2313 -2.0780
H 1.6229 -0.1927 -2.5566
H -0.0702 1.7900 -2.0395
H -0.6460 1.8579 -0.3668

18
COC[C@@H](N)CC#N conformer 4, 1.80 kJ/mol
C -0.6161 2.4914 1.1112
O -0.5852 1.5615 0.0510
C -0.0224 0.3340 0.4540
C -0.0088 -0.5827 -0.7486
N 0.8442 0.0069 -1.7702
C 0.5755 -1.9472 -0.3783
C -0.2554 -2.6638 0.5884
N -0.9296 -3.2048 1.3559
H -1.2179 2.1164 1.9434
H -1.0615 3.4044 0.7285
H 0.3930 2.7054 1.4745
H 1.0060 0.4861 0.8062
H -0.6104 -0.1100 1.2649
H -1.0463 -0.7205 -1.0738
H 0.5634 0.9693 -1.9107
H 0.7259 -0.4703 -2.6541
H 1.5766 -1.8149 0.0315
H 0.6692 -2.5613 -1.2737

C[Si](C)(C)C[C@@H](c1cc2cc(C=O)cc(Cl)c2nn1)[N+](=O)[O-]:

- 1: C1-Si2-C5-C6 -74°; Si2-C5-C6-C7 62°; C5-C6-C7-C8 64°; C10-C11-C12-O13 -180°; C5-C6-N20-O21 120°, 0.00
- 2: C1-Si2-C5-C6 48°; Si2-C5-C6-C7 62°; C5-C6-C7-C8 63°; C10-C11-C12-O13 -1°; C5-C6-N20-O21 120°, 3.56
- 3: C1-Si2-C5-C6 73°; Si2-C5-C6-C7 178°; C5-C6-C7-C8 61°; C10-C11-C12-O13 -180°; C5-C6-N20-O21 -62°, 5.05
- 4: C1-Si2-C5-C6 57°; Si2-C5-C6-C7 68°; C5-C6-C7-C8 -143°; C10-C11-C12-O13 180°; C5-C6-N20-O21 -14°, 6.53

CS(=O)(=O)[C@H]1C=C[C@@H](CC#N)C=C1:

- 1: C1-S2-C5-C6 -64°; C7-C8-C9-C10 63°, 0.00
- 2: C1-S2-C5-C6 -63°; C7-C8-C9-C10 -59°, 5.81
- 3: C1-S2-C5-C6 58°; C7-C8-C9-C10 -61°, 5.90
- 4: C1-S2-C5-C6 60°; C7-C8-C9-C10 -174°, 7.95
- 5: C1-S2-C5-C6 173°; C7-C8-C9-C10 66°, 27.60